**Geometry (calculated, isolated molecules, Å, at the energy minimum)**

14
C4H7O2P
O 2.7435 -0.9830 -1.3254
H 2.0353 -1.6912 1.0280
H -1.2019 2.1656 -0.6424
H 1.1147 1.1544 0.5314
C -1.1336 0.2300 0.2315
C 1.1815 -1.3565 0.4438
C -1.7647 1.5898 0.0931
H -1.7221 2.1315 1.0374
C 1.5934 -1.0716 -0.9675
P 0.4359 0.1362 1.2369
O -1.6397 -0.7747 -0.2167
H -2.7938 1.4844 -0.2383
H 0.7643 -0.9099 -1.6772
H 0.3873 -2.1050 0.4655

Structure: CC(=O)[P@@H]CC=O

16
C4H6F3O2P
C -0.7593 -0.5881 -2.3948
H 0.8019 -1.6401 -0.5861
C 0.0422 -0.0529 1.6864
C 0.9987 -0.6009 -0.8506
H 1.2754 1.5677 0.2682
F 0.0654 -0.6242 -3.4488
H 1.7710 -0.5546 -1.6172
C -0.4451 1.0700 2.5580
F -1.1083 -1.8503 -2.1396
H 0.3921 1.5700 3.0454
O -0.2046 0.0195 -1.3348
H -1.1435 0.6880 3.2972
P 1.5769 0.2492 0.6669
O -0.4766 -1.1441 1.6596
H -0.9452 1.8052 1.9263
F -1.8412 0.0857 -2.7361

Structure: CC(=O)[P@@H]COC(F)(F)F

20
C5H12OP2
H 0.4060 -1.3060 -1.0349
H 1.3965 -2.3244 -0.0005
H -3.1132 -0.1319 -2.4374
H 0.4807 1.3544 -1.6759
C -1.7282 0.5918 -0.9818
H 2.6697 -1.3363 2.3510
H -2.1582 1.2818 -2.9739
H 1.0263 -0.8229 2.7858
C -2.1391 0.3488 -2.4118
C 0.7381 -1.4557 -0.0082
H 2.3827 0.3206 2.8766
H -0.1302 -1.6519 0.6211
H 0.7380 2.0497 1.4090
C 1.9594 -0.5109 2.3142
H -1.4014 -0.3039 -2.8813
P 1.7005 -0.0019 0.5677
O -2.2700 0.0373 -0.0505
P -0.4092 1.8762 -0.7076
H -0.4874 0.7724 1.4029
C 0.3387 1.2129 0.8355

Structure: CC(=O)[P@@H]CP(C)C